**Computed reaction thermochemistry (gas phase, 298.15 K, machine-learned potential, ±2 kJ/mol)**

reaction: type | ΔH (kJ/mol)
C=CCC(=O)C=O + hydrogen bromide, Br ⇌ CC(Br)CC(=O)C=O: addition of hydrogen bromide to the C=C bond | -80.3
C=CCC(=O)C=O + bromine, BrBr ⇌ O=CC(=O)CC(Br)CBr: addition of bromine to the C=C bond | -122.5
CC#CC(=O)C(=O)OC + methane, C ⇌ propyne, C#CC + COC(=O)C(C)=O: exchange of groups with methane | 3.3
CC#CC(=O)C(=O)OC + methylamine, CN ⇌ CC#CC(=NC)C(=O)OC + water, O: imine formation with methylamine | -32.9
CC#CC(=O)C=O + hydrogen, [H][H] ⇌ CC#CC(=O)CO: hydrogenation of the C=O bond | -105.1
CC#CC(=O)C=O + hydroxylamine, NO ⇌ CC#CC(=O)C=NO + water, O: oxime formation | -70.6
CC(=O)C(=O)C(=O)F + methanol, CO ⇌ COC(C)(O)C(=O)C(=O)F: addition of methanol to the carbonyl group | -58.3
CC(=O)C(=O)C(=O)F + methanol, CO ⇌ COC(O)(C(C)=O)C(=O)F: addition of methanol to the carbonyl group | -79.2